Calculated electron affinities of radicals (gas phase, 298.15 K, ±0.5 kcal/mol)

| radical | anion | electron affinity (kcal/mol) |
| --- | --- | --- |
| [CH2]C(=O)CCC(=S)CC | [CH2-]C(=O)CCC(=S)CC | 49.4 |
| CCC(=S)C[CH]C(C)=O | CCC(=S)C[CH-]C(C)=O | 54.6 |
| CCC(=S)[CH]C(N)=O | CCC(=S)[CH-]C(N)=O | 70.4 |
| CCC(=S)CC([NH])=O | CCC(=S)CC([NH-])=O | 73.0 |